**Enthalpies of isomers (computed, gas phase, 298.15 K, machine-learned potential, ±1 kJ/mol)**

C6H10O3S2:

isomer,relative enthalpy (kJ/mol)
CS(=O)(=O)CC(=O)/C=C/CS,0.0
CS(=O)(=O)CC(=O)/C=C\CS,5.9

C13H14BN5O3S:

isomer,relative enthalpy (kJ/mol)
NC(=O)[C@@H]1SCC[C@H]1B(O)O/C=C\c1cnc2cncnc2n1,0.0
NC(=O)[C@@H]1SCC[C@H]1B(O)O/C=C/c1cnc2cncnc2n1,12.2
NC(=O)[C@@H]1SCC[C@@H]1B(O)O/C=C\c1cnc2cncnc2n1,20.1
NC(=O)[C@@H]1SCC[C@@H]1B(O)O/C=C/c1cnc2cncnc2n1,26.3

C11H13ClOS:

isomer,relative enthalpy (kJ/mol)
C=C[C@@H](CCl)OC/C=C/c1cccs1,0.0
C=C[C@@H](CCl)OC/C=C\c1cccs1,8.5